A distorted molecule, computed forces (nN, ±0.014) and positions (pm). Atoms in the order of the SMILES, hydrogens last

C[Si](C)(C)c1ccc(Br)cc1:

Energy above the relaxed shape: 84 zJ

atom Fx Fy Fz x y z
C1 1.329 -0.442 -1.367 -19.3 -163.9 -198.7
Si2 -8.244 0.997 1.011 -41.0 -114.6 -25.9
C3 2.820 -0.352 -0.325 -244.0 -93.7 -2.8
C4 1.405 -1.005 0.667 5.9 -240.8 95.4
C5 1.712 0.827 0.047 24.1 51.4 11.5
C6 0.183 0.531 0.139 163.4 63.5 2.2
C7 0.121 0.021 0.001 228.7 183.7 27.2
C8 0.134 -0.017 -0.022 153.1 294.6 62.5
Br9 -0.012 -0.026 -0.004 240.2 458.8 96.9
C10 -0.046 -0.155 -0.032 15.0 287.3 72.9
C11 -0.324 -0.134 0.007 -48.0 165.8 47.3
H12 0.153 -0.184 -0.656 88.5 -174.0 -212.9
H13 0.022 0.051 0.290 -55.3 -90.0 -270.4
H14 0.001 0.040 0.252 -65.0 -259.9 -223.2
H15 0.119 -0.032 -0.017 -293.9 -188.5 -23.6
H16 0.110 0.012 0.029 -270.0 -64.3 98.9
H17 0.101 0.038 -0.046 -284.8 -19.3 -71.3
H18 -0.025 0.206 -0.169 -14.7 -212.3 198.6
H19 -0.006 0.194 -0.195 -40.2 -338.1 77.4
H20 0.317 -0.486 0.446 113.8 -252.7 85.1
H21 0.077 0.002 -0.014 223.5 -22.5 -25.1
H22 0.025 0.029 0.001 336.1 191.2 19.7
H23 -0.004 -0.043 -0.014 -42.1 374.8 100.5
H24 0.030 -0.071 -0.026 -155.8 161.3 55.8